Conformers (computed, isolated molecules, atoms numbered as in the SMILES, hydrogens last, machine-learned potential, ±0.004 eV)

**C#C/C=C\[C@H]1C[C@H]1C(C)(C)C**

conformer: shape, ΔE (eV)
- 1: C3-C4-C5-C6 167°; C6-C7-C8-C9 28°, 0.000
- 2: C3-C4-C5-C6 43°; C6-C7-C8-C9 27°, 0.089

**CC(C)(C)[C@H]1CC[C@H](CCO)CC[C@H]1C(F)F**

- 1: C1-C2-C5-C6 -52°; C7-C8-C9-C10 166°; C8-C9-C10-O11 -174°; C9-C10-O11-H37 -177°; C13-C14-C15-F16 65°, 0.000
- 2: C1-C2-C5-C6 -52°; C7-C8-C9-C10 -52°; C8-C9-C10-O11 -59°; C9-C10-O11-H37 -174°; C13-C14-C15-F16 66°, 0.030
- 3: C1-C2-C5-C6 44°; C7-C8-C9-C10 177°; C8-C9-C10-O11 -56°; C9-C10-O11-H37 -177°; C13-C14-C15-F16 -57°, 0.047
- 4: C1-C2-C5-C6 160°; C7-C8-C9-C10 64°; C8-C9-C10-O11 57°; C9-C10-O11-H37 177°; C13-C14-C15-F16 -174°, 0.061
- 5: C1-C2-C5-C6 75°; C7-C8-C9-C10 174°; C8-C9-C10-O11 -179°; C9-C10-O11-H37 59°; C13-C14-C15-F16 -46°, 0.077

**CC(C)(C)[C@H]1CC[C@H](CCO)CC[C@@H]1C(F)F**

- 1: C1-C2-C5-C6 48°; C7-C8-C9-C10 65°; C8-C9-C10-O11 57°; C9-C10-O11-H37 64°; C13-C14-C15-F16 49°, 0.000
- 2: C1-C2-C5-C6 49°; C7-C8-C9-C10 175°; C8-C9-C10-O11 -175°; C9-C10-O11-H37 58°; C13-C14-C15-F16 50°, 0.017
- 3: C1-C2-C5-C6 -70°; C7-C8-C9-C10 178°; C8-C9-C10-O11 -56°; C9-C10-O11-H37 -177°; C13-C14-C15-F16 -81°, 0.022
- 4: C1-C2-C5-C6 -74°; C7-C8-C9-C10 -83°; C8-C9-C10-O11 55°; C9-C10-O11-H37 174°; C13-C14-C15-F16 51°, 0.024
- 5: C1-C2-C5-C6 169°; C7-C8-C9-C10 176°; C8-C9-C10-O11 -60°; C9-C10-O11-H37 66°; C13-C14-C15-F16 -74°, 0.038

**CC(C)(C)[C@H]1CC[C@@H](CCO)CC[C@H]1C(F)F**

- 1: C1-C2-C5-C6 70°; C7-C8-C9-C10 -69°; C8-C9-C10-O11 -59°; C9-C10-O11-H37 -177°; C13-C14-C15-F16 -53°, 0.000
- 2: C1-C2-C5-C6 166°; C7-C8-C9-C10 -73°; C8-C9-C10-O11 180°; C9-C10-O11-H37 59°; C13-C14-C15-F16 -59°, 0.020
- 3: C1-C2-C5-C6 72°; C7-C8-C9-C10 -160°; C8-C9-C10-O11 179°; C9-C10-O11-H37 61°; C13-C14-C15-F16 56°, 0.047
- 4: C1-C2-C5-C6 74°; C7-C8-C9-C10 -162°; C8-C9-C10-O11 62°; C9-C10-O11-H37 179°; C13-C14-C15-F16 -49°, 0.050
- 5: C1-C2-C5-C6 161°; C7-C8-C9-C10 -51°; C8-C9-C10-O11 -56°; C9-C10-O11-H37 -177°; C13-C14-C15-F16 50°, 0.058